Computed acidities of CS(=O)(=O)c1cccnc1S (isolated molecules, 298.15 K, ±0.5 kcal/mol):

ion formed,atom,deprotonation enthalpy (kcal/mol)
CS(=O)(=O)c1cccnc1[S-],S,327.5
[CH2-]S(=O)(=O)c1cccnc1S,C,353.9